Electron affinities of radicals, computed (isolated molecules, 298.15 K, machine-learned potential, ±3 kJ/mol):

radical: anion; electron affinity (kJ/mol)
COC(=O)c1cccc(C(=O)[N]CNC(C)=O)c1: COC(=O)c1cccc(C(=O)[N-]CNC(C)=O)c1; 339
COC(=O)c1cccc(C(=O)NC[N]C(C)=O)c1: COC(=O)c1cccc(C(=O)NC[N-]C(C)=O)c1; 325
[CH2]C(=O)NCNC(=O)c1cccc(C(=O)OC)c1: [CH2-]C(=O)NCNC(=O)c1cccc(C(=O)OC)c1; 205
COC(=O)c1cccc(C(=O)[N]CS(C)(=O)=O)c1: COC(=O)c1cccc(C(=O)[N-]CS(C)(=O)=O)c1; 374
COC(=O)c1cccc(C(=O)N[CH]S(C)(=O)=O)c1: COC(=O)c1cccc(C(=O)N[CH-]S(C)(=O)=O)c1; 214
[CH2]S(=O)(=O)CNC(=O)c1cccc(C(=O)OC)c1: [CH2-]S(=O)(=O)CNC(=O)c1cccc(C(=O)OC)c1; 254
COC(=O)c1cccc(C(=O)[N]CS)c1: COC(=O)c1cccc(C(=O)[N-]CS)c1; 329
COC(=O)c1cccc(C(=O)NC[S])c1: COC(=O)c1cccc(C(=O)NC[S-])c1; 258